Calculated torsional profiles of C[Si](C)(C)[C@H]1CC[C@@H](O)CC1 (isolated molecules, the rest relaxed at each angle, atoms numbered as in the SMILES, hydrogens last, from a machine-learned potential, ±0.4 kJ/mol):

C1-Si2-C5-C6 angle (degrees): energy (kJ/mol)
- 0: 11
- 60: 0
- 120: 11
- 180: 0
- 240: 11
- 300: 0